**Calculated vibrations (gas phase, harmonic)**

CC(=O)N[C@H]1CC[C@]2(Cl)CSC[C@H](C(=O)O[C@H]3CO3)C[C@H]12, C14H20ClNO4S

Frequencies (harmonic, cm-1): 13, 22, 39, 42, 54, 60, 61, 73, 118, 122, 150, 167, 183, 210, 222, 234, 261, 286, 306, 315, 338, 366, 388, 403, 413, 436, 447, 454, 502, 547, 589, 611, 625, 651, 689, 701, 731, 775, 802, 816, 836, 850, 863, 892, 896, 923, 938, 963, 980, 992, 1004, 1012, 1036, 1059, 1061, 1075, 1100, 1106, 1109, 1119, 1138, 1151, 1155, 1161, 1182, 1190, 1197, 1214, 1228, 1256, 1276, 1280, 1286, 1293, 1304, 1308, 1322, 1334, 1348, 1353, 1367, 1388, 1401, 1410, 1416, 1431, 1453, 1464, 1480, 1484, 1491, 1493, 1502, 1528, 1540, 1733, 1793, 3034, 3034, 3038, 3049, 3058, 3065, 3073, 3075, 3096, 3101, 3104, 3112, 3116, 3123, 3127, 3145, 3146, 3191, 3231, 3641
Zero-point energy: 210.1 kcal/mol
Entropy at 298.15 K (vibrations below 60 cm^-1 counted as 60): 644.0 J/(mol K)
Rotational constants (GHz): 0.369, 0.161, 0.130

CC(=O)N[C@H]1CC[C@]2(Cl)CSC[C@H](C(=O)O[C@H]3CO3)C[C@@H]12, C14H20ClNO4S

Frequencies (harmonic, cm-1): 24, 29, 44, 54, 68, 73, 78, 91, 104, 134, 159, 174, 196, 204, 212, 257, 280, 291, 321, 341, 351, 376, 391, 424, 439, 454, 501, 519, 535, 553, 576, 604, 633, 647, 663, 724, 745, 767, 769, 810, 811, 831, 864, 890, 891, 905, 944, 950, 964, 976, 1001, 1016, 1023, 1053, 1059, 1070, 1091, 1105, 1114, 1129, 1136, 1158, 1171, 1175, 1185, 1189, 1200, 1223, 1237, 1249, 1267, 1281, 1287, 1295, 1302, 1311, 1319, 1324, 1331, 1345, 1365, 1384, 1394, 1411, 1417, 1430, 1448, 1473, 1478, 1487, 1492, 1497, 1505, 1532, 1558, 1734, 1794, 2988, 3035, 3045, 3051, 3055, 3071, 3074, 3081, 3107, 3110, 3117, 3122, 3126, 3128, 3129, 3134, 3156, 3193, 3240, 3633
Zero-point energy: 210.6 kcal/mol
Entropy at 298.15 K (vibrations below 60 cm^-1 counted as 60): 629.8 J/(mol K)
Rotational constants (GHz): 0.319, 0.252, 0.174